# Computed isomers (isolated molecules, 298.15 K)

## C8H14ClF3N2OS (±0.011 eV)

isomer: ΔH relative to the lowest isomer listed (eV)
CS[C@@H]1C[C@@H](C)[C@H](NN)[C@@](Cl)(C(F)(F)F)O1: 0.000
CS[C@@H]1C[C@@H](C)[C@@H](NN)[C@@](Cl)(C(F)(F)F)O1: 0.064
CS[C@@H]1C[C@H](C)[C@@H](NN)[C@@](Cl)(C(F)(F)F)O1: 0.098
CS[C@@H]1C[C@@H](C)[C@H](NN)[C@](Cl)(C(F)(F)F)O1: 0.107

## C7H12O3S2 (±0.01 eV)

CS[C@@H]1C[C@@H](OCC=O)OCS1: 0.000
CS[C@@H]1C[C@H](OCC=O)OCS1: 0.017

## C9H21NOSi (±0.01 eV)

CC(C)(C)C/C(=N\O)[Si](C)(C)C: 0.000
CC(C)(C)C/C(=N/O)[Si](C)(C)C: 0.012

## C6H5BrO3 (±0.02 eV)

COC(=O)c1ccc(Br)o1: 0.000
CC(=O)Oc1ccc(Br)o1: 0.035
CC(=O)Oc1cocc1Br: 0.099

## C13H17F3N2O2 (±0.013 eV)

C[C@@]1(O)CCC[C@@](OCc2cccnc2)(C(F)(F)F)N1: 0.000
C[C@@]1(O)CCC[C@](OCc2cccnc2)(C(F)(F)F)N1: 0.002

## C8H14N4O3S2 (±0.03 eV)

CC(=O)n1nc(S)c(S(=O)(=O)NC(C)(C)C)n1: 0.000
C[C@@]1(S(N)(=O)=O)CCC[C@@H](Sc2cn[nH]n2)O1: 0.008

## C11H10F3N (±0.011 eV)

C=C(N)/C=C/c1ccc(C(F)(F)F)cc1: 0.000
C=C(N)/C=C\c1ccc(C(F)(F)F)cc1: 0.183

## C18H21F2NO2S (±0.015 eV)

N#Cc1ccc(S(=O)(=O)[C@@H]2CC[C@H]3CCCC[C@@H]3C2)cc1C(F)F: 0.000
N#Cc1ccc(S(=O)(=O)[C@@H]2CC[C@@H]3CCCC[C@H]3C2)cc1C(F)F: 0.081
N#Cc1ccc(S(=O)(=O)[C@@H]2CC[C@H]3CCCC[C@H]3C2)cc1C(F)F: 0.121
N#Cc1ccc(S(=O)(=O)[C@@H]2CC[C@@H]3CCCC[C@@H]3C2)cc1C(F)F: 0.265